Calculated positions (Å), a relaxed molecule. Atoms in no particular order

{"atoms": ["H", "H", "H", "H", "H", "C", "H", "C", "H", "H", "H", "H", "C", "H", "H", "H", "C", "C", "C", "C", "H", "C", "N", "H", "C"],
 "positions": [[2.782, 0.583, -1.006], [-2.249, 1.265, -0.3], [1.541, 1.711, -0.302], [-1.336, 0.819, 1.128], [0.598, 1.279, 1.896], [1.648, -0.223, 0.75], [1.136, -1.243, -1.074], [0.823, -0.377, -0.501], [-0.659, 1.967, -0.048], [-0.304, 1.109, -2.489], [-1.082, -2.227, -0.977], [-1.883, 0.313, -2.466], [-1.244, 1.054, 0.068], [-1.322, -1.639, 0.672], [2.38, -1.008, 0.895], [2.018, 0.62, 2.68], [-0.828, 0.192, -2.219], [0.317, -0.569, 2.807], [1.879, 0.691, -0.424], [1.161, 0.364, 2.056], [-0.429, -0.619, -2.829], [-0.661, -0.112, -0.727], [-0.355, -1.317, 3.378], [-2.498, -1.249, -0.586], [-1.436, -1.384, -0.381]]}

Bonds of each atom but hydrogen, with their lengths:
C6: C8 1.506, H15 1.083, C19 1.506, C20 1.512
C8: C6 1.506, H7 1.085, C19 1.504, C22 1.524
C13: H2 1.091, H4 1.090, H9 1.091, C22 1.527
C17: H10 1.090, H12 1.090, H21 1.090, C22 1.532
C18: C20 1.465, N23 1.156
C19: H1 1.080, H3 1.081, C6 1.506, C8 1.504
C20: H5 1.086, C6 1.512, H16 1.091, C18 1.465
C22: C8 1.524, C13 1.527, C17 1.532, C25 1.529
N23: C18 1.156
C25: H11 1.091, H14 1.089, C22 1.529, H24 1.090

Triple bond: C18#N23

SMILES: CC(C)(C)[C@H]1C[C@H]1CC#N

Atoms in the order of the SMILES: C13, C22, C25, C17, C8, C19, C6, C20, C18, N23